Heats of reaction, calculated (gas phase, 298.15 K, from a machine-learned potential, ±3 kJ/mol)

reaction	ΔH (kJ/mol)
C=CCP(C)C1Cc2cnncc21 + O = CP(CCCO)C1Cc2cnncc21	-37.0
CP(CCCO)C1c2cnncc2C1Cl + Cl = CP(CCCO)C1Cc2cnncc21 + ClCl	113.7